Acidities, computed (gas phase, 298.15 K, machine-learned potential, ±2 kJ/mol)

CC(=O)OC(N)C(=O)OCC#N:

{"ion_formed": "[CH2-]C(=O)OC(N)C(=O)OCC#N", "atom": "C", "deprotonation_enthalpy_kj_per_mol": 1485}
{"ion_formed": "CC(=O)O[C-](N)C(=O)OCC#N", "atom": "C", "deprotonation_enthalpy_kj_per_mol": 1494}
{"ion_formed": "CC(=O)OC(N)C(=O)O[CH-]C#N", "atom": "C", "deprotonation_enthalpy_kj_per_mol": 1513}

CC(=O)OC(N)C(=O)OCC(C)C:

{"ion_formed": "[CH2-]C(=O)OC(N)C(=O)OCC(C)C", "atom": "C", "deprotonation_enthalpy_kj_per_mol": 1514}
{"ion_formed": "CC(=O)O[C-](N)C(=O)OCC(C)C", "atom": "C", "deprotonation_enthalpy_kj_per_mol": 1542}

CC(=O)OC(N)C(=O)OCC(F)(F)F:

{"ion_formed": "[CH2-]C(=O)OC(N)C(=O)OCC(F)(F)F", "atom": "C", "deprotonation_enthalpy_kj_per_mol": 1498}
{"ion_formed": "CC(=O)O[C-](N)C(=O)OCC(F)(F)F", "atom": "C", "deprotonation_enthalpy_kj_per_mol": 1508}

CC(=O)OC(N)C(=O)OCC1CC1:

{"ion_formed": "[CH2-]C(=O)OC(N)C(=O)OCC1CC1", "atom": "C", "deprotonation_enthalpy_kj_per_mol": 1524}
{"ion_formed": "CC(=O)O[C-](N)C(=O)OCC1CC1", "atom": "C", "deprotonation_enthalpy_kj_per_mol": 1549}

CC(=O)OC(N)C(=O)OCCO:

{"ion_formed": "[CH2-]C(=O)OC(N)C(=O)OCCO", "atom": "C", "deprotonation_enthalpy_kj_per_mol": 1500}
{"ion_formed": "CC(=O)O[C-](N)C(=O)OCCO", "atom": "C", "deprotonation_enthalpy_kj_per_mol": 1500}
{"ion_formed": "CC(=O)OC(N)C(=O)OCC[O-]", "atom": "O", "deprotonation_enthalpy_kj_per_mol": 1512}

CC(=O)OC(N)C(=O)OCCc1ccccc1:

{"ion_formed": "[CH2-]C(=O)OC(N)C(=O)OCCc1ccccc1", "atom": "C", "deprotonation_enthalpy_kj_per_mol": 1520}
{"ion_formed": "CC(=O)O[C-](N)C(=O)OCCc1ccccc1", "atom": "C", "deprotonation_enthalpy_kj_per_mol": 1542}